A distorted molecule, calculated positions (Å), displacements from the relaxed shape (Å), forces (eV/Å, ±0.009) and work on the way back, half of force times distance (eV). Atoms in the order of the SMILES, hydrogens last

# FC(F)(F)c1ccc(N2CCCO2)cc1

Positions:
F1 4.195 1.555 1.616
C2 3.279 2.093 0.662
F3 3.901 2.238 -0.436
F4 2.979 3.293 1.262
C5 2.138 1.136 0.634
C6 1.029 1.269 1.350
C7 -0.019 0.434 1.303
C8 -0.016 -0.578 0.399
N9 -1.011 -1.549 0.212
C10 -1.569 -1.962 -1.089
C11 -2.559 -0.856 -1.418
C12 -2.934 -0.381 -0.016
O13 -2.292 -1.070 0.973
C14 1.136 -0.695 -0.545
C15 2.246 0.122 -0.342
H16 0.963 2.032 2.073
H17 -0.924 0.447 1.903
H18 -2.032 -2.913 -1.008
H19 -0.784 -2.019 -1.787
H20 -2.096 -0.027 -1.986
H21 -3.369 -1.131 -1.928
H22 -2.664 0.669 0.125
H23 -3.945 -0.402 0.269
H24 1.135 -1.638 -1.220
H25 3.007 -0.053 -0.951

Displacements:
F1 -0.031 -0.028 0.062
C2 -0.021 0.027 -0.047
F3 -0.020 -0.035 0.023
F4 0.044 0.030 0.078
C5 0.003 -0.003 0.067
C6 0.004 -0.002 -0.042
C7 0.021 0.045 0.020
C8 -0.010 0.062 0.059
N9 0.039 0.043 -0.056
C10 -0.023 -0.028 -0.026
C11 -0.017 -0.041 -0.018
C12 -0.005 -0.079 -0.006
O13 -0.071 0.072 0.045
C14 0.010 0.091 -0.076
C15 0.063 0.020 0.017
H16 -0.023 -0.038 -0.045
H17 -0.026 -0.036 -0.027
H18 0.014 -0.017 -0.023
H19 -0.054 -0.006 -0.014
H20 -0.033 0.006 -0.002
H21 0.026 0.060 0.029
H22 -0.031 -0.069 -0.007
H23 0.037 0.014 0.043
H24 -0.061 -0.036 -0.048
H25 -0.042 -0.040 0.044

Forces:
F1 -0.433 0.473 -1.405
C2 -0.090 -0.584 5.398
F3 0.826 0.672 -1.590
F4 0.005 -0.746 -1.405
C5 2.289 -0.092 -3.157
C6 -0.184 1.639 2.081
C7 -2.685 -1.884 0.145
C8 1.876 -1.536 -4.303
N9 -1.670 0.024 2.284
C10 0.133 1.712 0.830
C11 2.700 1.566 1.778
C12 -0.196 2.709 -0.292
O13 3.045 -2.621 -0.624
C14 -1.185 -1.586 1.410
C15 -4.754 -0.310 1.939
H16 0.143 1.030 0.600
H17 0.437 0.634 0.283
H18 -0.357 -0.792 0.411
H19 0.949 -0.090 -0.866
H20 0.000 -0.476 0.414
H21 -3.103 -1.484 -2.072
H22 0.125 0.307 -0.479
H23 -1.688 -0.400 -0.213
H24 0.286 2.035 1.052
H25 3.531 -0.199 -2.216

Work:
F1 0.043
C2 0.134
F3 0.038
F4 0.066
C5 0.102
C6 0.046
C7 0.069
C8 0.184
N9 0.096
C10 0.036
C11 0.071
C12 0.106
O13 0.216
C14 0.132
C15 0.136
H16 0.035
H17 0.021
H18 0.000
H19 0.019
H20 0.002
H21 0.115
H22 0.011
H23 0.039
H24 0.071
H25 0.119

Sum of the work: 1.907 eV. Energy above the relaxed shape: 1.920 eV